Geometry, computed (gas phase, Å, at the energy minimum)

C=C(C)/C=C\[C@@H]1C[C@@H]1c1ccncc1, C13H15N

Rotational constants (GHz): 0.927, 0.681, 0.520

29
C13H15N
C -1.3237 -1.4526 0.6861
H -1.4121 -2.5295 0.5809
C -2.0571 0.7920 -0.1976
H -2.7422 -1.1975 -0.8119
C 0.6304 -0.1510 -1.7857
C 2.8444 0.6811 -0.4702
C 0.4815 0.8958 -0.8771
C -0.5632 0.0324 2.4994
C -1.9839 1.4814 -1.5239
H 0.1828 0.3418 3.2190
H 0.7561 -2.8265 1.8940
C -0.8046 1.5672 -0.5886
N 2.9903 -0.3252 -1.3371
C 1.6351 1.3105 -0.2122
C 1.8851 -0.7162 -1.9764
H -2.5663 2.3765 -1.6797
H -2.6574 1.2959 0.5490
H 1.5887 2.1147 0.5099
H -0.6864 2.5076 -0.0678
H 2.0080 -1.5294 -2.6806
H 1.6173 -1.3968 2.4810
H -1.5020 0.5666 2.4903
H 1.4664 -1.7017 0.7446
C -2.0695 -0.6918 -0.1273
C -0.3325 -0.9933 1.6723
H -0.2107 -0.5362 -2.3435
H -1.8688 0.8553 -2.3975
C 0.9521 -1.7695 1.7050
H 3.7421 0.9981 0.0456

C1C[C@@H]2CC[C@@H]2[C@@H](CN[C@@H]2CCC[C@H]3CSCO[C@H]3C2)C1, C18H31NOS

Rotational constants (GHz): 0.830, 0.103, 0.099

52
C18H31NOS
H 2.6190 2.2371 -0.2758
H -0.1067 -3.3095 3.0169
H -0.3354 0.5224 2.7874
H 0.3623 2.5346 -3.3036
H 2.8438 -1.2236 -5.2733
C -1.6540 -2.5740 4.3543
C 1.2386 1.8944 -3.4632
H 2.2899 0.0061 0.2413
C -1.2420 -0.0857 2.7479
H -0.0370 0.4606 -4.3477
S 3.1241 1.1255 -5.3561
H 2.2377 3.2515 -4.8379
N -0.1814 -0.4845 0.0674
H -1.1206 -0.7125 -0.2409
H 0.3376 -1.8530 3.8818
C -0.0886 0.0403 -2.2681
H -0.6602 0.9025 -1.9153
O 1.6702 -0.5142 -3.7901
H -2.5544 2.0214 3.9258
C 0.7142 -0.5163 -1.0925
H 0.3722 -2.4257 0.7460
C 0.1805 -1.4119 1.1310
H -1.3653 0.1523 4.9880
H -3.9559 0.9440 3.8068
H -1.8036 -1.8953 1.7360
H 2.4136 3.2899 -2.3832
H -2.1624 -3.5107 4.1205
C -0.4911 -2.3509 3.3699
H -3.1213 0.0777 1.6271
C -1.9777 -0.0919 4.1182
C 2.2603 2.2070 -2.3716
C 1.8010 2.2532 -4.8428
H -0.8152 -0.7224 -2.5589
H 2.7960 -0.1356 -1.4272
C 0.6765 0.4679 -3.5093
H 0.9943 -1.5515 -1.3317
C 2.0020 0.2453 -0.7827
H -3.3710 -1.5826 3.4943
C -2.6722 -1.4259 4.3211
H -3.2717 -1.4191 5.2329
H 1.0112 2.2320 -5.5964
H 0.9197 2.1137 -0.6569
C -2.4188 0.7228 2.1567
H 1.1089 -1.0705 1.5965
H -1.2547 -2.6820 5.3640
C 1.9106 1.7599 -0.9551
H 1.3472 -0.4159 -5.8141
C -2.8911 1.0401 3.5957
C -0.9027 -1.4659 2.1946
H -2.1644 1.5611 1.5133
H 3.2160 1.7569 -2.6473
C 2.1720 -0.3890 -5.0936